**Electron affinities of radicals, calculated (gas phase, 298.15 K, from a machine-learned potential, ±0.5 kcal/mol)**

radical	anion	electron affinity (kcal/mol)
C=Cc1cccnc1[NH]	C=Cc1cccnc1[NH-]	50.1